# Geometry, calculated (isolated molecules, Å, at the energy minimum)

41
C15H20FNO2S2
S -2.85 0.07 0.02
C 3.09 0.63 2.45
C 2.60 1.85 2.84
N 0.16 -0.66 0.53
H -3.56 -0.56 2.11
H -1.77 -0.70 1.98
C 0.31 -2.07 0.82
C -0.18 -0.36 -0.87
O -2.46 1.42 0.33
H -1.73 -0.48 -3.33
C 1.32 2.27 2.50
C -1.68 -0.59 -1.18
H -0.43 1.49 -3.41
H -0.49 1.71 1.51
H -2.85 -1.94 1.25
H 0.96 3.22 2.85
H 2.61 -0.92 -0.95
H 0.30 -2.21 1.90
H -1.47 2.29 -2.24
C 0.66 -1.19 -1.87
C 1.01 0.20 1.28
H -2.96 0.50 -2.57
C -1.93 0.18 -2.49
F 3.37 2.66 3.59
H 4.09 0.33 2.75
C 0.07 1.09 -1.32
S 1.83 1.20 -1.80
O -4.15 -0.18 -0.52
C 2.06 -0.60 -1.83
H 2.64 -0.87 -2.72
H -1.94 -1.65 -1.27
H -0.53 -2.63 0.40
H 0.65 -2.25 -1.63
H 1.23 -2.53 0.44
C 0.52 1.42 1.74
H 2.69 -1.16 1.36
H 0.25 -1.07 -2.87
C -2.72 -0.89 1.50
C -0.94 1.37 -2.45
C 2.29 -0.20 1.67
H -0.08 1.79 -0.51

Structure: CN(c1ccc(F)cc1)[C@]12CCS[C@H]1CC[C@@H]2S(C)(=O)=O

41
C15H20FNO2S2
H -1.20 0.72 2.39
H 3.66 0.00 1.42
H -1.02 -1.75 -3.01
S -2.71 2.37 0.27
F 0.75 -5.43 -1.19
H -2.44 -0.32 -2.22
H 0.10 3.82 -0.78
H -0.24 2.46 -1.85
H 1.98 1.80 -1.25
H -3.57 0.77 1.88
H -1.00 0.42 -2.94
C -0.59 -2.20 -2.13
H 3.64 1.80 1.36
O 1.17 2.13 2.71
H -3.32 0.03 0.29
H 1.93 2.76 0.22
H -1.50 -0.84 1.62
C -0.42 -1.46 -0.95
H 3.73 0.95 2.93
H -2.03 1.33 -1.81
H 1.00 -3.94 0.92
H -0.54 2.56 1.16
N -0.82 -0.12 -0.90
C 0.37 -4.14 -1.11
C 0.98 0.80 0.43
H 1.46 -0.09 0.03
C -1.50 0.23 1.46
C 1.36 2.07 -0.40
S 1.58 0.88 2.11
C 3.34 0.92 1.92
C -0.19 -3.53 -2.21
C 0.56 -3.45 0.07
C -1.60 0.36 -2.03
H 0.32 -1.62 1.09
O 1.24 -0.35 2.76
C -0.57 0.67 0.31
C 0.03 2.74 -0.83
C -0.90 2.17 0.21
C 0.17 -2.12 0.15
C -2.89 0.71 1.03
H -0.33 -4.09 -3.13

Structure: CN(c1ccc(F)cc1)[C@]12CCS[C@@H]1CC[C@H]2S(C)(=O)=O

41
C15H20FNO2S2
H -1.23 -2.67 0.11
C -0.91 -0.52 1.68
H 2.10 -3.53 0.56
O -2.75 -0.76 -1.15
H 1.83 -0.60 -1.56
H -1.43 -1.41 2.02
C 0.04 1.58 0.14
H 0.40 -3.87 -1.04
H 1.29 4.52 1.36
H 1.00 -2.48 -1.92
H -1.99 1.31 -0.50
H -1.62 -0.36 -3.70
H 0.14 1.07 2.77
C -0.58 -2.01 -0.47
C 0.66 -2.82 -0.94
C -0.88 -0.55 -2.93
H -2.68 3.63 0.08
S -1.72 -1.56 -1.76
C -1.67 3.30 0.24
N 0.45 0.27 -0.23
C 1.76 0.23 -0.86
C 1.76 -2.59 0.14
F -1.11 5.43 1.05
H -0.56 0.37 -2.45
C 0.96 2.50 0.66
C 0.05 -0.01 2.78
C -0.73 4.18 0.75
H 1.98 2.19 0.85
C -0.05 -0.91 0.48
O -2.08 -2.78 -2.42
C -1.27 2.00 -0.08
H -1.67 0.23 1.46
C 1.01 -1.78 1.19
H 2.62 -2.07 -0.27
H 0.42 -2.51 1.75
S 1.73 -0.70 2.44
H -0.04 -1.10 -3.36
H 2.59 0.16 -0.15
C 0.58 3.80 0.96
H 1.89 1.15 -1.44
H -0.28 -0.33 3.76

Structure: CN(c1ccc(F)cc1)[C@]12CCS[C@@H]1CC[C@@H]2S(C)(=O)=O